## Dissociation curves (calculated, isolated molecules, molecules kept rigid in the shapes that they have in contact, zero with the same shapes far apart, ±0.4 kJ/mol)

### C=CBr and pyridine, c1ccncc1, Br···C

distance (Å): interaction energy (kJ/mol)
- 3.44: -7
- 3.64: -13
- 3.84: -15
- 4.04: -14
- 4.24: -12
- 4.54: -10
- 4.84: -7
- 5.34: -5
- 5.84: -3
- 6.84: -1
- 7.84: -1
- 9.84: 0

### pyrrole, c1cc[nH]c1 and methyl formate, COC=O, H···O

- 1.62: -11
- 1.82: -24
- 2.02: -28
- 2.22: -26
- 2.42: -23
- 2.72: -18
- 3.02: -13
- 3.52: -8
- 4.02: -5
- 5.02: -2
- 6.02: -1
- 8.02: 0

### dimethyl sulfone, CS(C)(=O)=O and bromine, BrBr, O···Br

- 2.33: -9
- 2.53: -21
- 2.73: -24
- 2.93: -23
- 3.13: -19
- 3.43: -14
- 3.73: -10
- 4.23: -6
- 4.73: -3
- 5.73: -1
- 6.73: 0
- 8.73: 0

### N[C@@H](O)CCO and dimethyl sulfide, CSC, H···S

- 1.92: -17
- 2.12: -32
- 2.32: -36
- 2.52: -34
- 2.72: -30
- 3.02: -23
- 3.32: -17
- 3.82: -11
- 4.32: -7
- 5.32: -3
- 6.32: -2
- 8.32: -1

### trimethylamine, CN(C)C and acetone, CC(C)=O, N···C

- 2.62: -12
- 2.82: -21
- 3.02: -24
- 3.22: -22
- 3.42: -20
- 3.72: -15
- 4.02: -11
- 4.52: -7
- 5.02: -4
- 6.02: -2
- 7.02: -1
- 9.02: 0

### isoprene, C=CC(=C)C and methylamine, CN, C···N

- 3.11: -8
- 3.31: -13
- 3.51: -15
- 3.71: -14
- 3.91: -12
- 4.21: -9
- 4.51: -7
- 5.01: -4
- 5.51: -2
- 6.51: -1
- 7.51: 0
- 9.51: 0